Electron affinities of radicals (calculated, gas phase, 298.15 K, ±0.5 kcal/mol)

radical	anion	electron affinity (kcal/mol)
Cc1cccc(N[CH]C(=O)O)c1	Cc1cccc(N[CH-]C(=O)O)c1	32.8
C[C](CCOC(C)=O)S(C)(=O)=O	CC(=O)OCC[C-](C)S(C)(=O)=O	45.0
CC(C)(C)CC([O])CCN	CC(C)(C)CC([O-])CCN	53.6
[CH2]C(=O)OCCC(C)S(C)(=O)=O	[CH2-]C(=O)OCCC(C)S(C)(=O)=O	54.6
Cc1cccc([N]CC(=O)O)c1	Cc1cccc([N-]CC(=O)O)c1	57.0